**Reaction energies (calculated, isolated molecules, 298.15 K, machine-learned potential, ±0.7 kcal/mol)**

reaction,heat of reaction (kcal/mol),ΔG (kcal/mol)
CN(C)COC(=O)CCl + water (O) → CN(C)COC(=O)CO + hydrogen chloride (Cl),0.7,1.4
CN(C)COC(=O)CN + chlorine (ClCl) → CN(CCl)COC(=O)CN + hydrogen chloride (Cl),-30.7,-29.9
CN(C)COC(=O)CN(C)C + chlorine (ClCl) → CN(C)CC(=O)OC(Cl)N(C)C + hydrogen chloride (Cl),-31.8,-30.9
CN(C)COC(=O)COO + chlorine (ClCl) → CN(C)C(Cl)OC(=O)COO + hydrogen chloride (Cl),-31.2,-30.5
CN(C)COC(=O)CS + chlorine (ClCl) → CN(CCl)COC(=O)CS + hydrogen chloride (Cl),-31.7,-31.2
CN(C)COC(=O)CS(C)(=O)=O + methane (C) → CCS(C)(=O)=O + CN(C)COC=O,8.0,4.8
CN(C)COC(=O)C[N+](=O)[O-] + methane (C) → CC(=O)OCN(C)C + nitromethane (C[N+](=O)[O-]),-1.1,-4.3
COC(=O)CC(=O)OCC(=O)O + methane (C) → CCOC(=O)CC(=O)OC + formic acid (O=CO),6.4,3.5